**Conformers, computed (gas phase, atoms numbered as in the SMILES, hydrogens last, ±0.4 kJ/mol)**

CC(C)(C)[C@H]1CCC[C@H](NO)C1

| conformer | shape | ΔE (kJ/mol) |
| --- | --- | --- |
| 1 | C1-C2-C5-C6 175°; C8-C9-N10-O11 166°; C9-N10-O11-H31 125°; C2 on C5 equatorial; N10 on C9 axial | 0.00 |
| 2 | C1-C2-C5-C6 176°; C8-C9-N10-O11 56°; C9-N10-O11-H31 124°; C2 on C5 equatorial; N10 on C9 axial | 3.24 |
| 3 | C1-C2-C5-C6 44°; C8-C9-N10-O11 74°; C9-N10-O11-H31 -124°; C2 on C5 axial; N10 on C9 equatorial | 17.08 |
| 4 | C1-C2-C5-C6 -47°; C8-C9-N10-O11 -179°; C9-N10-O11-H31 -125°; C2 on C5 axial; N10 on C9 equatorial | 17.36 |
| 5 | C1-C2-C5-C6 50°; C8-C9-N10-O11 67°; C9-N10-O11-H31 -124° | 17.42 |

C=CO[C@H](C#CC)/C=C/F

| conformer | shape | ΔE (kJ/mol) |
| --- | --- | --- |
| 1 | C1-C2-O3-C4 2°; C2-O3-C4-C5 -72°; O3-C4-C8-C9 -117° | 0.00 |
| 2 | C1-C2-O3-C4 3°; C2-O3-C4-C5 -73°; O3-C4-C8-C9 -117° | 0.05 |
| 3 | C1-C2-O3-C4 -172°; C2-O3-C4-C5 -65°; O3-C4-C8-C9 124° | 4.64 |
| 4 | C1-C2-O3-C4 1°; C2-O3-C4-C5 -159°; O3-C4-C8-C9 -126° | 5.72 |
| 5 | C1-C2-O3-C4 -170°; C2-O3-C4-C5 -62°; O3-C4-C8-C9 -116° | 6.14 |

C=CO[C@H](C#CC)/C=C\F

| conformer | shape | ΔE (kJ/mol) |
| --- | --- | --- |
| 1 | C1-C2-O3-C4 3°; C2-O3-C4-C5 -73°; O3-C4-C8-C9 -125° | 0.00 |
| 2 | C1-C2-O3-C4 0°; C2-O3-C4-C5 -161°; O3-C4-C8-C9 -125° | 1.06 |
| 3 | C1-C2-O3-C4 -174°; C2-O3-C4-C5 -64°; O3-C4-C8-C9 -121° | 5.98 |
| 4 | C1-C2-O3-C4 -168°; C2-O3-C4-C5 -167°; O3-C4-C8-C9 -112° | 6.39 |
| 5 | C1-C2-O3-C4 162°; C2-O3-C4-C5 56°; O3-C4-C8-C9 -116° | 7.83 |

C[C@H]1CCSC[C@@H]1C(=O)N([C@H]1C[C@@H](P(C)C)NN1)[Si](C)(C)C

| conformer | shape | ΔE (kJ/mol) |
| --- | --- | --- |
| 1 | C6-C7-C8-O9 -59°; C7-C8-N10-C11 170°; C8-N10-C11-C12 -55°; C12-C13-P14-C15 79°; C8-N10-Si19-C20 -158°; C1 on C2 equatorial; C8 on C7 equatorial; hydrogen bond N18-H···O9 2.23 Å | 0.00 |
| 2 | C6-C7-C8-O9 -63°; C7-C8-N10-C11 175°; C8-N10-C11-C12 -50°; C12-C13-P14-C15 -150°; C8-N10-Si19-C20 -46°; C1 on C2 equatorial; C8 on C7 equatorial | 0.09 |
| 3 | C6-C7-C8-O9 -60°; C7-C8-N10-C11 169°; C8-N10-C11-C12 -55°; C12-C13-P14-C15 -50°; C8-N10-Si19-C20 -41°; C1 on C2 equatorial; C8 on C7 equatorial; hydrogen bond N18-H···O9 2.23 Å | 6.36 |
| 4 | C6-C7-C8-O9 -63°; C7-C8-N10-C11 171°; C8-N10-C11-C12 -57°; C12-C13-P14-C15 -70°; C8-N10-Si19-C20 -42°; hydrogen bond N18-H···O9 2.20 Å | 10.63 |
| 5 | C6-C7-C8-O9 -61°; C7-C8-N10-C11 -10°; C8-N10-C11-C12 -52°; C12-C13-P14-C15 -69°; C8-N10-Si19-C20 -175° | 11.84 |

CC(=O)NC[Si](C)(C)[C@]1(C(C)=O)OC[C@]1(F)Br

| conformer | shape | ΔE (kJ/mol) |
| --- | --- | --- |
| 1 | C1-C2-N4-C5 176°; C2-N4-C5-Si6 49°; N4-C5-Si6-C7 28°; C5-Si6-C9-C10 -66°; Si6-C9-C10-C11 -113° | 0.00 |
| 2 | C1-C2-N4-C5 -176°; C2-N4-C5-Si6 -46°; N4-C5-Si6-C7 -27°; C5-Si6-C9-C10 -63°; Si6-C9-C10-C11 -116° | 1.23 |
| 3 | C1-C2-N4-C5 -180°; C2-N4-C5-Si6 160°; N4-C5-Si6-C7 -58°; C5-Si6-C9-C10 58°; Si6-C9-C10-C11 -112°; hydrogen bond N4-H···O13 2.14 Å | 7.24 |
| 4 | C1-C2-N4-C5 -179°; C2-N4-C5-Si6 157°; N4-C5-Si6-C7 177°; C5-Si6-C9-C10 58°; Si6-C9-C10-C11 -111°; hydrogen bond N4-H···O13 2.13 Å | 7.27 |
| 5 | C1-C2-N4-C5 178°; C2-N4-C5-Si6 -140°; N4-C5-Si6-C7 173°; C5-Si6-C9-C10 168°; Si6-C9-C10-C11 -116°; hydrogen bond N4-H···O13 2.17 Å | 8.87 |

CC(=O)NC[Si](C)(C)[C@]1(C(C)=O)OC[C@@]1(F)Br

| conformer | shape | ΔE (kJ/mol) |
| --- | --- | --- |
| 1 | C1-C2-N4-C5 -175°; C2-N4-C5-Si6 86°; N4-C5-Si6-C7 -36°; C5-Si6-C9-C10 -68°; Si6-C9-C10-C11 -116°; hydrogen bond N4-H···O12 2.18 Å | 0.00 |
| 2 | C1-C2-N4-C5 175°; C2-N4-C5-Si6 -82°; N4-C5-Si6-C7 -155°; C5-Si6-C9-C10 -54°; Si6-C9-C10-C11 -113° | 0.90 |
| 3 | C1-C2-N4-C5 174°; C2-N4-C5-Si6 -117°; N4-C5-Si6-C7 -36°; C5-Si6-C9-C10 168°; Si6-C9-C10-C11 -121° | 6.90 |
| 4 | C1-C2-N4-C5 -178°; C2-N4-C5-Si6 139°; N4-C5-Si6-C7 177°; C5-Si6-C9-C10 53°; Si6-C9-C10-C11 -116° | 7.95 |